Distorted molecules, computed positions (Å) and forces (eV/Å, ±0.009). Atoms in the order of the SMILES, hydrogens last

# C=C[C@@H](N/C=C\Cl)N(C)C

Energy above the relaxed shape: 0.332 eV

Positions:
C1 1.889 -0.934 1.446
C2 0.782 -1.398 0.887
C3 -0.315 -0.532 0.332
N4 -0.002 0.847 0.196
C5 -0.153 1.719 1.232
C6 0.560 2.826 1.493
Cl7 1.927 3.277 0.531
N8 -0.856 -1.166 -0.884
C9 -2.082 -0.531 -1.280
C10 0.126 -1.160 -1.963
H11 2.130 0.102 1.450
H12 2.678 -1.643 1.819
H13 0.603 -2.493 0.834
H14 -1.177 -0.566 1.068
H15 0.914 0.999 -0.299
H16 -1.014 1.486 1.887
H17 0.296 3.474 2.285
H18 -1.948 0.540 -1.630
H19 -2.513 -1.030 -2.097
H20 -2.790 -0.487 -0.487
H21 0.354 -0.083 -2.286
H22 -0.283 -1.688 -2.835
H23 1.038 -1.603 -1.633

Forces:
C1 1.371 -1.364 0.171
C2 -0.265 -0.880 -0.041
C3 -1.811 -1.352 0.831
N4 2.449 0.782 -1.608
C5 -0.881 0.143 0.968
C6 -0.124 -0.742 -0.525
Cl7 -0.064 -0.047 0.030
N8 0.583 0.191 0.516
C9 0.704 2.053 -0.465
C10 -0.802 1.722 -0.631
H11 0.082 0.668 0.208
H12 -0.998 0.871 -0.329
H13 0.008 0.897 0.050
H14 0.813 -0.056 -0.628
H15 -1.365 -0.118 0.597
H16 0.620 0.265 -0.332
H17 -0.018 0.503 0.463
H18 0.103 -0.846 0.371
H19 -0.553 -0.917 -1.036
H20 -0.459 -0.206 0.771
H21 -0.198 -1.203 0.168
H22 0.208 0.094 0.307
H23 0.598 -0.458 0.144

Bond to hydrogen, length, relaxed length, force on H away from its neighbour:
C1–H11 1.064 1.082 0.670
C1–H12 1.124 1.080 -1.359
C2–H13 1.111 1.083 -0.888
C3–H14 1.134 1.094 -1.024
N4–H15 1.052 1.011 -1.486
C5–H16 1.107 1.082 -0.735
C6–H17 1.057 1.075 0.660
C9–H18 1.135 1.097 -0.901
C9–H19 1.050 1.089 1.469
C9–H20 1.064 1.089 0.872
C10–H21 1.147 1.098 -1.216
C10–H22 1.098 1.088 -0.366
C10–H23 1.066 1.088 0.746

# CC(=O)Nc1cccc([N+](=O)[O-])c1

Energy above the relaxed shape: 4.759 eV

Positions:
C1 -2.424 -1.389 2.762
C2 -0.878 -0.886 2.210
O3 -0.094 -0.721 2.952
N4 -1.032 -0.520 0.896
C5 0.181 0.017 0.040
C6 1.371 0.334 0.606
C7 2.266 0.773 -0.177
C8 2.093 1.075 -1.576
C9 0.747 0.681 -2.143
N10 0.469 0.905 -3.472
O11 1.179 1.409 -4.180
O12 -0.809 0.525 -3.867
C13 -0.251 0.202 -1.281
H14 -2.954 -0.536 2.912
H15 -2.634 -2.129 2.039
H16 -2.068 -1.854 3.801
H17 -1.777 -0.749 0.493
H18 1.610 0.162 1.706
H19 3.248 1.045 0.151
H20 2.736 1.470 -2.317
H21 -1.258 -0.137 -1.667

Forces:
C1 6.275 -2.394 1.716
C2 -13.353 -1.593 -6.572
O3 10.554 1.848 7.848
N4 11.695 3.331 2.942
C5 -6.782 -1.808 1.096
C6 -3.002 -2.569 5.685
C7 6.023 3.926 -6.696
C8 -4.802 -2.305 0.032
C9 2.705 0.523 4.390
N10 -9.902 -3.868 0.893
O11 5.419 3.419 -4.795
O12 4.093 1.011 1.364
C13 0.886 -0.565 -0.374
H14 -1.979 2.028 0.018
H15 -1.421 -0.675 -0.379
H16 -1.278 0.798 -2.283
H17 -7.328 -2.279 -4.351
H18 -0.737 0.190 -1.747
H19 0.368 -0.026 0.546
H20 1.101 0.351 0.062
H21 1.466 0.660 0.604

Bond to hydrogen, length, relaxed length, force on H away from its neighbour:
C1–H14 1.015 1.090 2.739
C1–H15 1.056 1.088 1.015
C1–H16 1.193 1.085 -2.681
N4–H17 0.877 1.005 8.815
C6–H18 1.139 1.075 -1.871
C7–H19 1.070 1.081 0.498
C8–H20 1.058 1.077 0.757
C13–H21 1.130 1.080 -1.710

# CC#CN1C[C@@H]1CF

Energy above the relaxed shape: 0.265 eV

Positions:
C1 1.161 0.915 -2.748
C2 0.841 0.815 -1.358
C3 0.543 0.762 -0.144
N4 0.263 0.774 1.169
C5 0.619 -0.412 1.913
C6 -0.776 -0.117 1.688
C7 -1.525 -0.969 0.742
F8 -2.623 -0.292 0.248
H9 2.165 0.604 -2.941
H10 0.499 0.230 -3.293
H11 1.014 1.915 -3.090
H12 1.098 -1.223 1.371
H13 1.101 -0.218 2.920
H14 -1.371 0.322 2.471
H15 -1.917 -1.875 1.215
H16 -0.964 -1.273 -0.131

Forces:
C1 -0.700 -0.837 -0.546
C2 -1.076 -0.202 5.122
C3 1.051 0.279 -4.658
N4 0.093 0.670 0.361
C5 2.212 -0.446 2.093
C6 -1.004 -0.086 -0.279
C7 -0.768 -0.748 -0.307
F8 -0.319 0.366 0.029
H9 0.719 -0.095 -0.139
H10 0.163 0.308 -0.161
H11 -0.061 0.646 -0.432
H12 -0.225 0.096 -0.081
H13 -0.766 -0.220 -1.295
H14 -0.025 0.083 0.111
H15 0.162 0.143 0.199
H16 0.542 0.044 -0.014

Bond to hydrogen, length, relaxed length, force on H away from its neighbour:
C1–H9 1.069 1.088 0.728
C1–H10 1.097 1.090 -0.211
C1–H11 1.067 1.088 0.752
C5–H12 1.087 1.081 -0.130
C5–H13 1.133 1.079 -1.514
C6–H14 1.077 1.082 0.128
C7–H15 1.095 1.090 -0.090
C7–H16 1.081 1.089 0.280

# NC(=O)c1cccc(OC(F)(F)F)c1

Energy above the relaxed shape: 3.610 eV

Positions:
N1 1.777 0.427 -2.966
C2 0.572 0.668 -2.125
O3 -0.243 1.500 -2.558
C4 0.323 -0.152 -0.965
C5 1.064 -1.254 -0.806
C6 0.880 -1.901 0.527
C7 0.075 -1.467 1.400
C8 -0.436 -0.299 1.295
O9 -1.296 0.228 2.382
C10 -2.048 1.317 2.222
F11 -2.818 1.212 1.056
F12 -1.243 2.249 1.967
F13 -2.672 1.451 3.392
C14 -0.375 0.324 0.095
H15 1.751 0.953 -3.854
H16 2.469 0.004 -2.445
H17 1.557 -1.744 -1.580
H18 1.583 -2.888 0.734
H19 -0.167 -1.859 2.433
H20 -0.769 1.360 -0.262

Forces:
N1 -5.192 1.175 1.461
C2 0.080 2.223 -5.249
O3 1.152 -1.192 1.173
C4 1.890 -0.119 -0.390
C5 -0.753 -2.949 4.432
C6 7.302 -5.423 -6.873
C7 -1.831 -2.825 8.353
C8 -5.522 7.078 -0.382
O9 1.611 -3.660 -0.798
C10 0.050 -2.986 -1.461
F11 -0.432 0.189 2.550
F12 1.251 4.380 -0.008
F13 -0.664 0.627 -1.558
C14 -1.777 5.194 -1.415
H15 0.702 -0.616 1.286
H16 2.262 -0.616 0.051
H17 1.095 -0.634 -0.907
H18 -2.197 2.513 -0.584
H19 0.847 -0.507 -1.319
H20 0.124 -1.851 1.640

Bond to hydrogen, length, relaxed length, force on H away from its neighbour:
N1–H15 1.032 1.005 -1.438
N1–H16 0.964 1.003 1.922
C5–H17 1.040 1.080 1.492
C6–H18 1.229 1.081 -3.372
C7–H19 1.131 1.080 -1.210
C14–H20 1.164 1.077 -2.192

# ClC[C@@H](Br)CCC1CC1

Energy above the relaxed shape: 8.415 eV

Positions:
Cl1 -3.752 -0.684 -0.477
C2 -2.802 0.690 -1.209
C3 -1.110 0.414 -0.819
Br4 -0.186 1.594 -1.867
C5 -1.013 0.970 0.645
C6 0.545 0.673 0.830
C7 1.029 -0.903 0.831
C8 1.685 -1.159 -0.340
C9 2.387 -1.203 0.717
H10 -2.714 0.638 -2.434
H11 -2.962 1.825 -0.975
H12 -0.822 -0.627 -1.021
H13 -1.633 0.109 1.116
H14 -1.335 1.994 0.742
H15 1.286 1.338 0.256
H16 0.737 0.915 2.143
H17 0.361 -1.455 1.393
H18 1.757 -0.633 -1.016
H19 1.400 -2.427 -0.751
H20 2.672 -1.813 1.508
H21 3.272 -0.311 0.903

Forces:
Cl1 0.410 1.599 -0.565
C2 3.837 0.043 -3.032
C3 -5.317 1.463 1.105
Br4 1.044 1.326 -2.293
C5 2.352 -5.280 -1.862
C6 1.158 0.174 6.479
C7 -5.222 7.687 1.631
C8 -6.143 -17.508 -1.402
C9 11.140 4.743 9.847
H10 -1.041 -0.212 3.079
H11 -0.453 -2.457 0.216
H12 -0.209 0.493 0.416
H13 0.926 2.034 0.396
H14 -0.101 0.008 0.119
H15 -1.373 -1.048 0.927
H16 -0.217 -0.138 -3.671
H17 -0.969 -1.553 0.556
H18 1.329 9.443 -11.662
H19 0.779 3.578 0.382
H20 0.683 -2.603 -0.044
H21 -2.614 -1.789 -0.621

Bond to hydrogen, length, relaxed length, force on H away from its neighbour:
C2–H10 1.229 1.084 -3.134
C2–H11 1.170 1.086 -2.279
C3–H12 1.099 1.086 -0.598
C5–H13 1.161 1.092 -1.843
C5–H14 1.078 1.093 0.048
C6–H15 1.149 1.092 -1.955
C6–H16 1.349 1.092 -3.629
C7–H17 1.033 1.083 1.759
C8–H18 0.860 1.081 15.062
C8–H19 1.363 1.080 -3.606
C9–H20 1.039 1.078 1.682
C9–H21 1.270 1.081 -3.168

# C[C@@H]1C[C@H]1S

Energy above the relaxed shape: 0.509 eV

Positions:
C1 1.265 -0.988 0.408
C2 0.421 0.004 -0.345
C3 0.003 1.280 0.321
C4 -1.012 0.198 0.059
S5 -2.271 0.418 -1.218
H6 1.143 -1.995 0.010
H7 0.985 -1.006 1.461
H8 2.321 -0.724 0.349
H9 0.606 0.075 -1.409
H10 -0.063 2.174 -0.282
H11 0.302 1.435 1.348
H12 -1.356 -0.360 0.919
H13 -2.353 -0.661 -1.685

Forces:
C1 0.049 0.010 -0.020
C2 0.083 -0.077 0.142
C3 -0.222 0.125 -0.328
C4 -0.301 -0.605 -0.427
S5 0.475 6.633 2.846
H6 -0.005 0.013 0.001
H7 -0.003 0.001 0.009
H8 0.005 -0.016 0.003
H9 -0.014 0.005 0.018
H10 0.041 0.001 0.006
H11 -0.076 -0.014 0.016
H12 0.034 0.025 -0.005
H13 -0.067 -6.099 -2.264

Bond to hydrogen, length, relaxed length, force on H away from its neighbour:
C1–H6 1.090 1.090 -0.012
C1–H7 1.090 1.090 0.009
C1–H8 1.090 1.090 0.001
C2–H9 1.082 1.082 -0.020
C3–H10 1.080 1.080 -0.005
C3–H11 1.081 1.081 -0.008
C4–H12 1.081 1.081 -0.028
S5–H13 1.179 1.339 6.485

# OC[C@@H]1C[C@H]1F

Energy above the relaxed shape: 0.416 eV

Positions:
O1 -1.057 -0.592 1.966
C2 0.026 -0.785 1.026
C3 -0.313 -0.313 -0.287
C4 0.783 0.057 -1.226
C5 -0.038 1.096 -0.663
F6 -0.868 1.776 -1.447
H7 -1.308 0.268 1.955
H8 0.178 -1.889 1.035
H9 0.899 -0.380 1.424
H10 -1.217 -0.712 -0.766
H11 1.830 -0.051 -0.872
H12 0.671 -0.135 -2.279
H13 0.423 1.761 0.125

Forces:
O1 1.478 -4.011 -0.174
C2 -1.892 -2.397 1.805
C3 -1.395 0.255 -1.937
C4 2.295 -0.870 -0.832
C5 1.206 1.693 2.712
F6 -0.974 0.444 -0.834
H7 -1.047 3.923 -0.134
H8 -0.107 0.710 -0.132
H9 1.614 1.013 0.443
H10 0.461 0.006 0.368
H11 -0.861 0.155 -0.264
H12 -0.156 -0.164 -0.068
H13 -0.623 -0.759 -0.950

Bond to hydrogen, length, relaxed length, force on H away from its neighbour:
O1–H7 0.896 0.959 4.061
C2–H8 1.114 1.088 -0.719
C2–H9 1.041 1.097 1.916
C3–H10 1.098 1.080 -0.542
C4–H11 1.110 1.080 -0.911
C4–H12 1.076 1.079 0.112
C5–H13 1.129 1.081 -1.364

# O=C(O)CC1=C[C@@H]1c1ccc(Cl)cc1

Energy above the relaxed shape: 0.484 eV

Positions:
O1 0.455 3.412 2.036
C2 0.569 2.479 2.612
O3 0.435 2.419 3.953
C4 0.886 1.116 2.053
C5 1.065 1.117 0.594
C6 1.068 1.712 -0.553
C7 1.279 0.219 -0.596
C8 0.200 -0.704 -1.052
C9 -1.147 -0.344 -0.991
C10 -2.142 -1.216 -1.412
C11 -1.787 -2.465 -1.902
Cl12 -3.024 -3.559 -2.431
C13 -0.456 -2.850 -1.976
C14 0.527 -1.965 -1.550
H15 0.236 3.317 4.249
H16 1.779 0.738 2.554
H17 0.081 0.433 2.335
H18 0.944 2.603 -1.139
H19 2.281 -0.162 -0.785
H20 -1.422 0.632 -0.613
H21 -3.184 -0.934 -1.364
H22 -0.198 -3.825 -2.362
H23 1.567 -2.259 -1.607

Forces:
O1 -1.132 9.394 -5.976
C2 1.085 -8.581 4.957
O3 -0.033 -0.307 0.902
C4 0.056 -0.388 0.165
C5 -0.002 0.019 -0.009
C6 0.003 -0.024 0.015
C7 0.017 0.019 -0.002
C8 -0.013 -0.005 -0.015
C9 0.023 -0.010 0.008
C10 -0.016 0.000 -0.004
C11 -0.020 -0.007 0.001
Cl12 0.012 0.008 0.005
C13 -0.002 -0.010 -0.010
C14 -0.017 0.029 0.015
H15 0.010 -0.080 -0.006
H16 -0.011 -0.037 -0.021
H17 0.027 -0.030 -0.015
H18 0.002 0.010 -0.017
H19 -0.014 0.004 0.009
H20 -0.004 0.008 0.002
H21 0.009 -0.004 -0.003
H22 0.001 -0.001 0.000
H23 0.018 -0.009 -0.003

Bond to hydrogen, length, relaxed length, force on H away from its neighbour:
O3–H15 0.966 0.966 -0.078
C4–H16 1.091 1.091 -0.006
C4–H17 1.093 1.093 -0.005
C6–H18 1.074 1.074 0.017
C7–H19 1.089 1.089 -0.016
C9–H20 1.082 1.082 0.009
C10–H21 1.081 1.081 -0.010
C13–H22 1.080 1.080 0.001
C14–H23 1.082 1.082 0.020